Calculated bond lengths and angles (gas phase, atoms numbered as in the SMILES, hydrogens last)

**COC(=O)/C(=C\c1ncc(N)c(C)n1)S(C)(=O)=O**

| bond | length (Å) |
| --- | --- |
| C1-O2 | 1.431 |
| O2-C3 | 1.330 |
| C3=O4 | 1.206 |
| C3-C5 | 1.494 |
| C5=C6 | 1.336 |
| C6-C7 | 1.465 |
| C7:N8 | 1.335 |
| N8:C9 | 1.329 |
| C9:C10 | 1.391 |
| C10-N11 | 1.385 |
| C10:C12 | 1.405 |
| C12-C13 | 1.495 |
| C12:N14 | 1.327 |
| C5-S15 | 1.771 |
| S15-C16 | 1.763 |
| S15=O17 | 1.432 |
| S15=O18 | 1.433 |
| N14:C7 | 1.338 |

| angle | value (degrees) |
| --- | --- |
| C1-O2-C3 | 114.2 |
| O2-C3-O4 | 125.0 |
| O2-C3-C5 | 111.4 |
| O4-C3-C5 | 123.5 |
| C3-C5-C6 | 126.9 |
| C3-C5-S15 | 114.4 |
| C6-C5-S15 | 118.7 |
| C5-C6-C7 | 125.3 |
| C6-C7-N8 | 116.0 |
| C6-C7-N14 | 118.3 |
| N8-C7-N14 | 125.6 |
| C7-N8-C9 | 116.3 |
| N8-C9-C10 | 122.8 |
| C9-C10-N11 | 122.0 |

**COC(=O)/C(=C/c1nncs1)c1cc(CCO)ccc1OC**

| bond | length (Å) |
| --- | --- |
| C1-O2 | 1.432 |
| O2-C3 | 1.340 |
| C3=O4 | 1.206 |
| C3-C5 | 1.490 |
| C5=C6 | 1.343 |
| C6-C7 | 1.452 |
| C7:N8 | 1.312 |
| N8:N9 | 1.361 |
| N9:C10 | 1.302 |
| C10:S11 | 1.713 |
| C5-C12 | 1.480 |
| C12:C13 | 1.387 |
| C13:C14 | 1.397 |
| C14-C15 | 1.503 |
| C15-C16 | 1.526 |
| C16-O17 | 1.415 |
| C14:C18 | 1.390 |
| C18:C19 | 1.395 |
| C19:C20 | 1.389 |
| C20-O21 | 1.356 |
| O21-C22 | 1.416 |
| S11:C7 | 1.731 |
| C20:C12 | 1.403 |

| angle | value (degrees) |
| --- | --- |
| C1-O2-C3 | 114.2 |
| O2-C3-O4 | 123.6 |
| O2-C3-C5 | 113.2 |
| O4-C3-C5 | 123.2 |
| C3-C5-C6 | 120.6 |
| C3-C5-C12 | 115.3 |
| C6-C5-C12 | 124.2 |
| C5-C6-C7 | 127.2 |
| C6-C7-N8 | 119.5 |
| C6-C7-S11 | 127.2 |
| N8-C7-S11 | 113.3 |
| C7-N8-N9 | 113.2 |
| N8-N9-C10 | 111.8 |
| N9-C10-S11 | 115.2 |

**COC(=O)/C(=N/[C@H]1C[C@H](NO)CO1)[C@H](OC)c1ccnnc1**

| bond | length (Å) |
| --- | --- |
| C1-O2 | 1.434 |
| O2-C3 | 1.325 |
| C3=O4 | 1.211 |
| C3-C5 | 1.509 |
| C5=N6 | 1.268 |
| N6-C7 | 1.455 |
| C7-C8 | 1.544 |
| C8-C9 | 1.539 |
| C9-N10 | 1.460 |
| N10-O11 | 1.438 |
| C9-C12 | 1.520 |
| C12-O13 | 1.426 |
| C5-C14 | 1.538 |
| C14-O15 | 1.406 |
| O15-C16 | 1.417 |
| C14-C17 | 1.507 |
| C17:C18 | 1.381 |
| C18:C19 | 1.391 |
| C19:N20 | 1.332 |
| N20:N21 | 1.331 |
| N21:C22 | 1.332 |
| O13-C7 | 1.411 |
| C22:C17 | 1.395 |

| angle | value (degrees) |
| --- | --- |
| C1-O2-C3 | 114.3 |
| O2-C3-O4 | 124.5 |
| O2-C3-C5 | 113.7 |
| O4-C3-C5 | 121.8 |
| C3-C5-N6 | 117.4 |
| C3-C5-C14 | 114.1 |
| N6-C5-C14 | 128.5 |
| C5-N6-C7 | 122.0 |
| N6-C7-C8 | 108.2 |
| N6-C7-O13 | 107.8 |
| C8-C7-O13 | 106.3 |
| C7-C8-C9 | 103.7 |
| C8-C9-N10 | 114.2 |
| C8-C9-C12 | 102.2 |

**COC(=O)/C(=N/[C@H]1C[C@H](NO)CO1)[C@@H](OC)c1ccnnc1**

| bond | length (Å) |
| --- | --- |
| C1-O2 | 1.435 |
| O2-C3 | 1.335 |
| C3=O4 | 1.201 |
| C3-C5 | 1.513 |
| C5=N6 | 1.266 |
| N6-C7 | 1.453 |
| C7-C8 | 1.541 |
| C8-C9 | 1.535 |
| C9-N10 | 1.462 |
| N10-O11 | 1.440 |
| C9-C12 | 1.524 |
| C12-O13 | 1.430 |
| C5-C14 | 1.529 |
| C14-O15 | 1.407 |
| O15-C16 | 1.423 |
| C14-C17 | 1.506 |
| C17:C18 | 1.377 |
| C18:C19 | 1.393 |
| C19:N20 | 1.330 |
| N20:N21 | 1.333 |
| N21:C22 | 1.328 |
| O13-C7 | 1.407 |
| C22:C17 | 1.396 |

| angle | value (degrees) |
| --- | --- |
| C1-O2-C3 | 114.4 |
| O2-C3-O4 | 125.2 |
| O2-C3-C5 | 110.4 |
| O4-C3-C5 | 124.4 |
| C3-C5-N6 | 116.3 |
| C3-C5-C14 | 113.5 |
| N6-C5-C14 | 130.1 |
| C5-N6-C7 | 122.0 |
| N6-C7-C8 | 108.8 |
| N6-C7-O13 | 108.1 |
| C8-C7-O13 | 106.2 |
| C7-C8-C9 | 103.9 |
| C8-C9-N10 | 107.8 |
| C8-C9-C12 | 102.5 |

**COC(=O)/C(=N\O)[C@]1(NN)C[C@H](C)CCN(C)S1**

| bond | length (Å) |
| --- | --- |
| C1-O2 | 1.437 |
| O2-C3 | 1.323 |
| C3=O4 | 1.221 |
| C3-C5 | 1.492 |
| C5=N6 | 1.294 |
| N6-O7 | 1.353 |
| C5-C8 | 1.537 |
| C8-N9 | 1.455 |
| N9-N10 | 1.428 |
| C8-C11 | 1.532 |
| C11-C12 | 1.533 |
| C12-C13 | 1.526 |
| C12-C14 | 1.539 |
| C14-C15 | 1.521 |
| C15-N16 | 1.453 |
| N16-C17 | 1.450 |
| N16-S18 | 1.676 |
| S18-C8 | 1.845 |

| angle | value (degrees) |
| --- | --- |
| C1-O2-C3 | 115.0 |
| O2-C3-O4 | 122.4 |
| O2-C3-C5 | 114.6 |
| O4-C3-C5 | 123.0 |
| C3-C5-N6 | 121.4 |
| C3-C5-C8 | 124.1 |
| N6-C5-C8 | 114.5 |
| C5-N6-O7 | 120.8 |
| C5-C8-N9 | 112.3 |
| C5-C8-C11 | 111.2 |
| C5-C8-S18 | 104.0 |
| N9-C8-C11 | 109.7 |
| N9-C8-S18 | 105.5 |
| C11-C8-S18 | 114.0 |

**COC(=O)/C(=N/O)C1CCC1**

| bond | length (Å) |
| --- | --- |
| C1-O2 | 1.432 |
| O2-C3 | 1.333 |
| C3=O4 | 1.208 |
| C3-C5 | 1.498 |
| C5=N6 | 1.283 |
| N6-O7 | 1.391 |
| C5-C8 | 1.491 |
| C8-C9 | 1.550 |
| C9-C10 | 1.545 |
| C10-C11 | 1.544 |
| C11-C8 | 1.553 |

| angle | value (degrees) |
| --- | --- |
| C1-O2-C3 | 114.1 |
| O2-C3-O4 | 123.8 |
| O2-C3-C5 | 113.6 |
| O4-C3-C5 | 122.6 |
| C3-C5-N6 | 114.3 |
| C3-C5-C8 | 119.4 |
| N6-C5-C8 | 126.2 |
| C5-N6-O7 | 112.3 |
| C5-C8-C9 | 120.7 |
| C5-C8-C11 | 119.6 |
| C9-C8-C11 | 88.0 |
| C8-C9-C10 | 88.0 |
| C9-C10-C11 | 88.6 |
| C10-C11-C8 | 87.9 |